Reaction thermochemistry (computed, gas phase, 298.15 K, ±0.04 eV):

| reaction | type | ΔH (eV) | ΔG (eV) | log10 K |
| --- | --- | --- | --- | --- |
| CC(C)(C)c1cccc2cc(O)[nH]c12 + nitric acid (O[N+](=O)[O-]) = CC(C)(C)c1ccc([N+](=O)[O-])c2cc(O)[nH]c12 + water (O) | nitration of the aromatic ring with nitric acid | -1.428 | -1.357 | 22.9 |
| CC(C)(C)c1cccc2cc(O)[nH]c12 + methane (C) = isobutane (CC(C)C) + Cc1cccc2cc(O)[nH]c12 | exchange of groups with methane | 0.067 | -0.049 | 0.8 |
| CC(C)(C)c1cccc2cc(O)[nH]c12 + methane (C) = ethane (CC) + CC(C)c1cccc2cc(O)[nH]c12 | exchange of groups with methane | 0.143 | 0.065 | -1.1 |
| CC(C)(C)c1cccc2cc(O)[nH]c12 + nitric acid (O[N+](=O)[O-]) = CC(C)(C)c1c([N+](=O)[O-])ccc2cc(O)[nH]c12 + water (O) | nitration of the aromatic ring with nitric acid | -0.990 | -0.922 | 15.6 |
| CC(C)(C)c1cccc2cc(S(C)(=O)=O)[nH]c12 + chlorine (ClCl) = CC(C)(C)c1cc(Cl)cc2cc(S(C)(=O)=O)[nH]c12 + hydrogen chloride (Cl) | chlorination of the aromatic ring | -1.270 | -1.249 | 21.1 |
| CC(C)(C)c1cccc2cc(S(C)(=O)=O)[nH]c12 + methane (C) = isobutane (CC(C)C) + Cc1cccc2cc(S(C)(=O)=O)[nH]c12 | exchange of groups with methane | 0.078 | -0.040 | 0.7 |
| CC(C)(C)c1cccc2cc(S(C)(=O)=O)[nH]c12 + chlorine (ClCl) = CC(C)(CCl)c1cccc2cc(S(C)(=O)=O)[nH]c12 + hydrogen chloride (Cl) | chlorination of a saturated carbon | -1.193 | -1.159 | 19.6 |
| CC(C)(C)c1cccc2cc(S(C)(=O)=O)[nH]c12 + nitric acid (O[N+](=O)[O-]) = CC(C)(C)c1cc([N+](=O)[O-])cc2cc(S(C)(=O)=O)[nH]c12 + water (O) | nitration of the aromatic ring with nitric acid | -1.373 | -1.308 | 22.1 |
| CC(C)(C)c1cccc2cc(S)[nH]c12 + chlorine (ClCl) = CC(C)(C)c1cc(Cl)cc2cc(S)[nH]c12 + hydrogen chloride (Cl) | chlorination of the aromatic ring | -1.288 | -1.269 | 21.5 |
| CC(C)(C)c1cccc2cc(S)[nH]c12 + chlorine (ClCl) = CC(C)(CCl)c1cccc2cc(S)[nH]c12 + hydrogen chloride (Cl) | chlorination of a saturated carbon | -1.224 | -1.198 | 20.3 |
| CC(C)(C)c1cccc2cc(S)[nH]c12 + chlorine (ClCl) = CC(C)(C)c1ccc(Cl)c2cc(S)[nH]c12 + hydrogen chloride (Cl) | chlorination of the aromatic ring | -1.310 | -1.291 | 21.8 |
| CC(C)(C)c1cccc2cc(S)[nH]c12 + nitric acid (O[N+](=O)[O-]) = CC(C)(C)c1cccc2c([N+](=O)[O-])c(S)[nH]c12 + water (O) | nitration of the aromatic ring with nitric acid | -1.392 | -1.303 | 22.0 |